# Enthalpies of homolysis (calculated, gas phase, 298.15 K, machine-learned potential, ±0.5 kcal/mol)

## NC(=O)c1cnc(C2CC2)nc1

| bond | radicals formed | enthalpy of homolysis (kcal/mol) |
| --- | --- | --- |
| C-C | NC(=O)c1cn[c]nc1 + [CH]1CC1 | 114.8 |
| N-H | [NH]C(=O)c1cnc(C2CC2)nc1 + [H] (hydrogen atom) | 110.9 |
| C-H | NC(=O)c1cnc(C2[CH]C2)nc1 + [H] (hydrogen atom) | 109.1 |
| C-H | NC(=O)c1[c]nc(C2CC2)nc1 + [H] (hydrogen atom) | 103.6 |
| C-H | NC(=O)c1cnc([C]2CC2)nc1 + [H] (hydrogen atom) | 103.0 |
| C-C | N[C]=O + [c]1cnc(C2CC2)nc1 | 101.8 |
| C-N | [NH2] (amino radical) + O=[C]c1cnc(C2CC2)nc1 | 98.6 |

## NC(=O)c1cnc(Cl)nc1

| bond | radicals formed | enthalpy of homolysis (kcal/mol) |
| --- | --- | --- |
| N-H | [NH]C(=O)c1cnc(Cl)nc1 + [H] (hydrogen atom) | 111.2 |
| C-H | NC(=O)c1[c]nc(Cl)nc1 + [H] (hydrogen atom) | 105.1 |
| C-C | N[C]=O + Clc1nc[c]cn1 | 101.6 |
| C-N | [NH2] (amino radical) + O=[C]c1cnc(Cl)nc1 | 99.3 |
| C-Cl | NC(=O)c1cn[c]nc1 + [Cl] (chlorine atom) | 93.6 |

## NC(=O)c1cnc(F)nc1

| bond | radicals formed | enthalpy of homolysis (kcal/mol) |
| --- | --- | --- |
| C-F | NC(=O)c1cn[c]nc1 + [F] (fluorine atom) | 129.7 |
| N-H | [NH]C(=O)c1cnc(F)nc1 + [H] (hydrogen atom) | 111.1 |
| C-H | NC(=O)c1[c]nc(F)nc1 + [H] (hydrogen atom) | 105.7 |
| C-C | N[C]=O + Fc1nc[c]cn1 | 102.2 |
| C-N | [NH2] (amino radical) + O=[C]c1cnc(F)nc1 | 99.2 |

## NC(=O)c1cnc(S)nc1

| bond | radicals formed | enthalpy of homolysis (kcal/mol) |
| --- | --- | --- |
| N-H | [NH]C(=O)c1cnc(S)nc1 + [H] (hydrogen atom) | 110.9 |
| C-H | NC(=O)c1[c]nc(S)nc1 + [H] (hydrogen atom) | 104.4 |
| C-C | N[C]=O + Sc1nc[c]cn1 | 102.0 |
| C-N | [NH2] (amino radical) + O=[C]c1cnc(S)nc1 | 98.8 |
| S-H | NC(=O)c1cnc([S])nc1 + [H] (hydrogen atom) | 89.7 |
| C-S | NC(=O)c1cn[c]nc1 + [SH] (sulfanyl radical) | 88.0 |

## NC(=O)c1ncc(C(=O)O)cn1

| bond | radicals formed | enthalpy of homolysis (kcal/mol) |
| --- | --- | --- |
| N-H | [NH]C(=O)c1ncc(C(=O)O)cn1 + [H] (hydrogen atom) | 115.9 |
| O-H | NC(=O)c1ncc(C([O])=O)cn1 + [H] (hydrogen atom) | 111.8 |
| C-O | NC(=O)c1ncc([C]=O)cn1 + [OH] (hydroxyl radical) | 110.6 |
| C-H | NC(=O)c1n[c]c(C(=O)O)cn1 + [H] (hydrogen atom) | 107.8 |
| C-C | NC(=O)c1nc[c]cn1 + O=[C]O | 106.7 |
| C-N | [NH2] (amino radical) + O=[C]c1ncc(C(=O)O)cn1 | 101.7 |
| C-C | N[C]=O + O=C(O)c1cn[c]nc1 | 96.2 |

## NC(=O)c1ncc(C(F)(F)F)cn1

| bond | radicals formed | enthalpy of homolysis (kcal/mol) |
| --- | --- | --- |
| C-F | NC(=O)c1ncc([C](F)F)cn1 + [F] (fluorine atom) | 117.4 |
| N-H | [NH]C(=O)c1ncc(C(F)(F)F)cn1 + [H] (hydrogen atom) | 115.9 |
| C-C | NC(=O)c1nc[c]cn1 + F[C](F)F | 109.3 |
| C-H | NC(=O)c1n[c]c(C(F)(F)F)cn1 + [H] (hydrogen atom) | 107.4 |
| C-N | [NH2] (amino radical) + O=[C]c1ncc(C(F)(F)F)cn1 | 102.0 |
| C-C | N[C]=O + FC(F)(F)c1cn[c]nc1 | 96.2 |

## NC(=O)c1ncc(C2CC2)cn1

| bond | radicals formed | enthalpy of homolysis (kcal/mol) |
| --- | --- | --- |
| N-H | [NH]C(=O)c1ncc(C2CC2)cn1 + [H] (hydrogen atom) | 115.4 |
| C-C | NC(=O)c1nc[c]cn1 + [CH]1CC1 | 115.4 |
| C-H | NC(=O)c1ncc(C2[CH]C2)cn1 + [H] (hydrogen atom) | 108.7 |
| C-H | NC(=O)c1n[c]c(C2CC2)cn1 + [H] (hydrogen atom) | 105.1 |
| C-N | [NH2] (amino radical) + O=[C]c1ncc(C2CC2)cn1 | 102.2 |
| C-H | NC(=O)c1ncc([C]2CC2)cn1 + [H] (hydrogen atom) | 97.6 |
| C-C | N[C]=O + [c]1ncc(C2CC2)cn1 | 97.0 |

## NC(=O)c1ncc(CO)cn1

| bond | radicals formed | enthalpy of homolysis (kcal/mol) |
| --- | --- | --- |
| N-H | [NH]C(=O)c1ncc(CO)cn1 + [H] (hydrogen atom) | 115.4 |
| O-H | NC(=O)c1ncc(C[O])cn1 + [H] (hydrogen atom) | 105.7 |
| C-H | NC(=O)c1n[c]c(CO)cn1 + [H] (hydrogen atom) | 105.7 |
| C-N | [NH2] (amino radical) + O=[C]c1ncc(CO)cn1 | 102.1 |
| C-C | NC(=O)c1nc[c]cn1 + [CH2]O | 100.9 |
| C-C | N[C]=O + OCc1cn[c]nc1 | 96.5 |
| C-H | NC(=O)c1ncc([CH]O)cn1 + [H] (hydrogen atom) | 81.9 |
| C-O | [CH2]c1cnc(C(N)=O)nc1 + [OH] (hydroxyl radical) | 80.6 |